**Bond dissociation enthalpies (calculated, isolated molecules, 298.15 K, some bonds left out, machine-learned potential, ±3 kJ/mol)**

CC(=O)Oc1cc2ccccc2[nH]1:

bond	radicals formed	bond dissociation enthalpy (kJ/mol)
C-C	methyl radical, [CH3] + O=[C]Oc1cc2ccccc2[nH]1	399.4
C-O	acetyl radical, C[C]=O + [O]c1cc2ccccc2[nH]1	244.8
C-O	CC([O])=O + [c]1cc2ccccc2[nH]1	445.1
C-H	[CH2]C(=O)Oc1cc2ccccc2[nH]1 + hydrogen atom, [H]	410.0
C-H	CC(=O)Oc1[c]c2ccccc2[nH]1 + hydrogen atom, [H]	507.2
C-H	CC(=O)Oc1cc2[c]cccc2[nH]1 + hydrogen atom, [H]	473.3
C-H	CC(=O)Oc1cc2c[c]ccc2[nH]1 + hydrogen atom, [H]	472.6
C-H	CC(=O)Oc1cc2cc[c]cc2[nH]1 + hydrogen atom, [H]	473.1
C-H	CC(=O)Oc1cc2ccc[c]c2[nH]1 + hydrogen atom, [H]	475.7
N-H	CC(=O)OC1=Cc2ccccc2[N]1 + hydrogen atom, [H]	372.9

C[Si](C)(C)C[Si](C)(CC=O)c1cccc(O)c1:

bond	radicals formed	bond dissociation enthalpy (kJ/mol)
C-Si	methyl radical, [CH3] + C[Si](C)C[Si](C)(CC=O)c1cccc(O)c1	387.3
C-Si	C[Si](C)C + [CH2][Si](C)(CC=O)c1cccc(O)c1	394.2
C-Si	[CH2][Si](C)(C)C + C[Si](CC=O)c1cccc(O)c1	386.3
C-Si	C[Si](C)(C)C[Si](CC=O)c1cccc(O)c1 + methyl radical, [CH3]	382.2
C-Si	C[Si](C[Si](C)(C)C)c1cccc(O)c1 + [CH2]C=O	356.6
C-C	[CH2][Si](C)(C[Si](C)(C)C)c1cccc(O)c1 + formyl radical, [CH]=O	354.0
C-Si	C[Si](CC=O)C[Si](C)(C)C + Oc1c[c]ccc1	432.4
C-O	C[Si](C)(C)C[Si](C)(CC=O)c1c[c]ccc1 + hydroxyl radical, [OH]	465.7
C-H	[CH2][Si](C)(C)C[Si](C)(CC=O)c1cccc(O)c1 + hydrogen atom, [H]	424.3
C-H	C[Si](C)(C)[CH][Si](C)(CC=O)c1cccc(O)c1 + hydrogen atom, [H]	410.1
C-H	[CH2][Si](CC=O)(C[Si](C)(C)C)c1cccc(O)c1 + hydrogen atom, [H]	423.0
C-H	C[Si](C)(C)C[Si](C)([CH]C=O)c1cccc(O)c1 + hydrogen atom, [H]	391.9
C-H	C[Si](C)(C)C[Si](C)(C[C]=O)c1cccc(O)c1 + hydrogen atom, [H]	371.0
C-H	C[Si](C)(C)C[Si](C)(CC=O)c1[c]ccc(O)c1 + hydrogen atom, [H]	468.5
C-H	C[Si](C)(C)C[Si](C)(CC=O)c1c[c]cc(O)c1 + hydrogen atom, [H]	469.7
C-H	C[Si](C)(C)C[Si](C)(CC=O)c1cc[c]c(O)c1 + hydrogen atom, [H]	473.4
O-H	C[Si](C)(C)C[Si](C)(CC=O)c1cccc([O])c1 + hydrogen atom, [H]	368.3
C-H	C[Si](C)(C)C[Si](C)(CC=O)c1[c]c(O)ccc1 + hydrogen atom, [H]	466.0

O=C(CC(=O)OO)NCc1ccccc1:

bond	radicals formed	bond dissociation enthalpy (kJ/mol)
C-C	O=[C]NCc1ccccc1 + [CH2]C(=O)OO	351.1
C-O	O=[C]CC(=O)NCc1ccccc1 + [O]O	345.8
O-O	[O]C(=O)CC(=O)NCc1ccccc1 + hydroxyl radical, [OH]	196.9
C-N	O=[C]CC(=O)OO + [NH]Cc1ccccc1	421.9
C-N	[NH]C(=O)CC(=O)OO + benzyl radical, [CH2]c1ccccc1	362.5
C-C	[CH2]NC(=O)CC(=O)OO + phenyl radical, [c]1ccccc1	402.5
C-H	O=C([CH]C(=O)OO)NCc1ccccc1 + hydrogen atom, [H]	390.0
O-H	[O]OC(=O)CC(=O)NCc1ccccc1 + hydrogen atom, [H]	410.0
N-H	O=C(CC(=O)OO)[N]Cc1ccccc1 + hydrogen atom, [H]	459.8
C-H	O=C(CC(=O)OO)N[CH]c1ccccc1 + hydrogen atom, [H]	344.5
C-H	O=C(CC(=O)OO)NCc1[c]cccc1 + hydrogen atom, [H]	470.6
C-H	O=C(CC(=O)OO)NCc1c[c]ccc1 + hydrogen atom, [H]	471.2
C-H	O=C(CC(=O)OO)NCc1cc[c]cc1 + hydrogen atom, [H]	472.3

COc1cnc(C(=O)O)cn1:

bond	radicals formed	bond dissociation enthalpy (kJ/mol)
C-O	methyl radical, [CH3] + [O]c1cnc(C(=O)O)cn1	317.6
C-O	methoxy radical, C[O] + O=C(O)c1cn[c]cn1	444.7
C-C	COc1cn[c]cn1 + O=[C]O	435.1
C-O	COc1cnc([C]=O)cn1 + hydroxyl radical, [OH]	466.3
C-H	[CH2]Oc1cnc(C(=O)O)cn1 + hydrogen atom, [H]	415.4
C-H	COc1[c]nc(C(=O)O)cn1 + hydrogen atom, [H]	457.6
O-H	COc1cnc(C([O])=O)cn1 + hydrogen atom, [H]	468.2
C-H	COc1cnc(C(=O)O)[c]n1 + hydrogen atom, [H]	462.7

CC(C)(C)c1ccc2nc(CO)[nH]c2c1:

bond	radicals formed	bond dissociation enthalpy (kJ/mol)
C-C	methyl radical, [CH3] + C[C](C)c1ccc2nc(CO)[nH]c2c1	315.8
C-C	tert-butyl radical, C[C](C)C + OCc1nc2cc[c]cc2[nH]1	412.1
C-C	CC(C)(C)c1ccc2n[c][nH]c2c1 + [CH2]O	441.8
C-O	[CH2]c1nc2ccc(C(C)(C)C)cc2[nH]1 + hydroxyl radical, [OH]	343.0
C-H	[CH2]C(C)(C)c1ccc2nc(CO)[nH]c2c1 + hydrogen atom, [H]	427.3
C-H	CC(C)(C)c1[c]cc2nc(CO)[nH]c2c1 + hydrogen atom, [H]	467.1
C-H	CC(C)(C)c1c[c]c2nc(CO)[nH]c2c1 + hydrogen atom, [H]	477.5
C-H	CC(C)(C)c1ccc2nc([CH]O)[nH]c2c1 + hydrogen atom, [H]	351.8
O-H	CC(C)(C)c1ccc2nc(C[O])[nH]c2c1 + hydrogen atom, [H]	438.6
N-H	CC(C)(C)c1ccc2c(c1)[N]C(CO)=N2 + hydrogen atom, [H]	405.4
C-H	CC(C)(C)c1[c]c2[nH]c(CO)nc2cc1 + hydrogen atom, [H]	469.5

C1=CC(c2cccs2)CO1:

bond	radicals formed	bond dissociation enthalpy (kJ/mol)
C-C	[CH]1C=COC1 + [c]1cccs1	377.7
C-H	[C]1=CC(c2cccs2)CO1 + hydrogen atom, [H]	485.1
C-H	[C]1=COCC1c1cccs1 + hydrogen atom, [H]	497.5
C-H	C1=C[C](c2cccs2)CO1 + hydrogen atom, [H]	303.8
C-H	[c]1ccsc1C1C=COC1 + hydrogen atom, [H]	482.5
C-H	[c]1csc(C2C=COC2)c1 + hydrogen atom, [H]	481.7
C-H	[c]1ccc(C2C=COC2)s1 + hydrogen atom, [H]	491.3
C-H	[CH]1OC=CC1c1cccs1 + hydrogen atom, [H]	394.7

CC(C)(C)c1c[nH]c(-c2ccccc2)n1:

bond	radicals formed	bond dissociation enthalpy (kJ/mol)
C-C	methyl radical, [CH3] + C[C](C)c1c[nH]c(-c2ccccc2)n1	324.0
C-C	tert-butyl radical, C[C](C)C + [c]1c[nH]c(-c2ccccc2)n1	447.5
C-C	CC(C)(C)c1c[nH][c]n1 + phenyl radical, [c]1ccccc1	520.7
C-H	[CH2]C(C)(C)c1c[nH]c(-c2ccccc2)n1 + hydrogen atom, [H]	429.6
C-H	CC(C)(C)c1[c][nH]c(-c2ccccc2)n1 + hydrogen atom, [H]	501.8
N-H	CC(C)(C)C1=C[N]C(c2ccccc2)=N1 + hydrogen atom, [H]	364.9
C-H	CC(C)(C)c1c[nH]c(-c2[c]cccc2)n1 + hydrogen atom, [H]	465.7
C-H	CC(C)(C)c1c[nH]c(-c2c[c]ccc2)n1 + hydrogen atom, [H]	471.2
C-H	CC(C)(C)c1c[nH]c(-c2cc[c]cc2)n1 + hydrogen atom, [H]	472.8